## Calculated geometry and vibrations (gas phase, Å, at the energy minimum)

### NNc1ccc2c(n1)CCCC2, C9H13N3

Harmonic vibrations (cm^-1): 77, 99, 142, 182, 188, 237, 290, 333, 350, 416, 439, 452, 515, 534, 588, 627, 636, 731, 756, 785, 827, 840, 883, 921, 949, 965, 982, 1001, 1026, 1090, 1107, 1134, 1159, 1182, 1197, 1213, 1235, 1276, 1290, 1300, 1343, 1347, 1372, 1378, 1384, 1392, 1437, 1477, 1488, 1496, 1501, 1507, 1519, 1627, 1656, 1712, 3014, 3023, 3026, 3032, 3065, 3085, 3086, 3092, 3168, 3193, 3459, 3541, 3609
Zero-point energy: 135.8 kcal/mol
Entropy at 298.15 K (vibrations below 60 cm^-1 counted as 60): 417.9 J/(mol K)
Rotational constants (GHz): 2.068, 0.619, 0.488

25
C9H13N3
H -2.28 -1.09 1.54
C -0.02 -2.60 0.74
C -1.28 -0.74 1.82
H -1.41 -0.17 2.74
H -0.88 -2.65 2.73
C -1.22 1.48 0.61
C -0.75 0.16 0.74
N 0.70 2.55 -2.31
C 0.79 -1.64 -0.12
H -1.96 1.85 1.31
C 0.22 1.76 -1.26
C 0.20 -0.26 -0.18
C -0.74 2.30 -0.39
H 0.72 3.53 -2.11
H 0.90 -2.01 -1.14
H 0.54 -1.62 2.56
H 1.81 -1.56 0.29
H -1.09 3.31 -0.51
N 0.69 0.53 -1.16
H 2.40 1.55 -2.36
N 1.87 2.14 -2.99
H 1.57 1.53 -3.74
C -0.38 -1.95 2.07
H -0.94 -2.87 0.21
H 0.53 -3.52 0.90

### FC(F)(/N=C\c1cnccn1)c1ccns1, C9H6F2N4S

Harmonic vibrations (cm^-1): 27, 42, 60, 92, 136, 176, 201, 219, 275, 320, 351, 384, 423, 428, 514, 547, 578, 580, 629, 644, 683, 727, 756, 778, 781, 843, 848, 855, 891, 929, 942, 966, 999, 1007, 1041, 1070, 1074, 1125, 1138, 1192, 1200, 1253, 1257, 1271, 1324, 1334, 1412, 1445, 1460, 1512, 1560, 1585, 1618, 1722, 3109, 3177, 3180, 3197, 3206, 3251
Zero-point energy: 92.0 kcal/mol
Entropy at 298.15 K (vibrations below 60 cm^-1 counted as 60): 477.0 J/(mol K)
Rotational constants (GHz): 0.934, 0.359, 0.288

22
C9H6F2N4S
N -0.78 -1.11 -0.14
F 2.06 1.64 1.68
N -2.84 -2.49 1.17
C -1.18 0.84 1.25
C 2.41 2.16 -0.96
C 1.57 1.17 -0.53
C -2.51 -1.24 1.49
N 1.94 1.11 -2.97
C 2.59 2.08 -2.36
H -3.09 -0.77 2.27
F 1.32 -0.34 1.29
H -0.56 -2.80 -1.29
C -1.47 -0.56 0.86
C -1.11 -2.35 -0.47
N -0.10 1.51 1.23
H 2.87 2.89 -0.31
C -2.13 -3.04 0.19
H -2.38 -4.06 -0.09
S 1.07 0.24 -1.88
H 3.20 2.75 -2.94
C 1.18 0.96 0.91
H -2.06 1.40 1.59

### C1COC[C@@H]2OCO[C@@H]2N1, C6H11NO3

Harmonic vibrations (cm^-1): 41, 141, 239, 245, 280, 334, 387, 421, 529, 566, 641, 713, 740, 753, 822, 860, 903, 956, 987, 1006, 1053, 1070, 1099, 1102, 1134, 1138, 1192, 1204, 1253, 1259, 1276, 1314, 1331, 1336, 1360, 1376, 1395, 1406, 1426, 1432, 1449, 1479, 1488, 1497, 1522, 1550, 2965, 2980, 3002, 3015, 3034, 3050, 3093, 3098, 3100, 3134, 3568
Zero-point energy: 114.0 kcal/mol
Entropy at 298.15 K (vibrations below 60 cm^-1 counted as 60): 373.5 J/(mol K)
Rotational constants (GHz): 2.167, 1.366, 1.053

21
C6H11NO3
C -1.96 0.05 -0.91
C 1.65 1.08 1.52
C 0.48 -0.74 0.97
H -1.27 -1.60 1.78
H 2.56 0.62 1.92
C 1.21 -0.21 -0.30
H -2.83 0.70 -1.03
C -0.96 -1.22 0.82
H -0.53 1.65 -0.88
H -0.97 -2.04 0.09
H 1.03 0.07 -2.26
C -0.73 0.75 -1.46
H -0.94 1.05 -2.49
H 1.05 -1.59 1.36
O -1.88 -0.22 0.47
O 0.52 0.34 1.88
H 2.07 -0.84 -0.52
H -2.13 -0.88 -1.47
O 1.68 1.08 0.11
N 0.42 -0.15 -1.48
H 1.54 2.10 1.88

### C1COC[C@@H]2OCO[C@H]2N1, C6H11NO3

Harmonic vibrations (cm^-1): 90, 140, 224, 237, 285, 330, 391, 403, 473, 520, 564, 674, 739, 824, 837, 894, 932, 977, 1005, 1050, 1080, 1086, 1113, 1128, 1136, 1150, 1178, 1190, 1201, 1252, 1263, 1290, 1296, 1329, 1362, 1375, 1381, 1405, 1418, 1437, 1448, 1483, 1496, 1504, 1516, 1551, 2978, 2982, 3005, 3013, 3027, 3032, 3084, 3098, 3116, 3139, 3527
Zero-point energy: 113.9 kcal/mol
Entropy at 298.15 K (vibrations below 60 cm^-1 counted as 60): 372.9 J/(mol K)
Rotational constants (GHz): 2.438, 1.222, 0.885

21
C6H11NO3
C 1.38 1.42 0.61
C -0.87 -0.54 -0.16
O 0.35 -0.78 -2.10
C 0.52 -0.35 -0.77
C -0.98 -1.27 -2.22
H -1.62 -0.48 -2.65
H -0.67 -1.94 1.44
O 0.21 -0.21 2.00
H 1.62 2.48 0.59
H -1.43 0.38 -0.35
N 0.90 1.05 -0.72
H -0.99 -2.16 -2.84
O -1.40 -1.60 -0.93
C -0.85 -0.87 1.32
H 1.26 -1.00 -0.29
H 1.63 1.20 -1.40
C 0.35 1.17 1.71
H -1.81 -0.63 1.78
H 0.71 1.64 2.62
H -0.61 1.62 1.45
H 2.29 0.87 0.90

### C#Cc1ccnn1CCCN(CCN)[C@@H]1NC[C@@H](OC)N1, C14H24N6O

Harmonic vibrations (cm^-1): 19, 24, 39, 50, 61, 65, 87, 102, 112, 125, 145, 162, 165, 191, 210, 239, 257, 272, 300, 322, 359, 360, 410, 426, 445, 454, 479, 514, 518, 552, 600, 606, 624, 636, 661, 680, 686, 707, 749, 791, 800, 826, 838, 855, 876, 880, 895, 896, 918, 940, 946, 976, 993, 1006, 1049, 1053, 1061, 1071, 1091, 1102, 1112, 1130, 1134, 1141, 1147, 1168, 1184, 1196, 1218, 1223, 1234, 1254, 1270, 1284, 1296, 1315, 1327, 1339, 1343, 1372, 1374, 1387, 1389, 1392, 1400, 1405, 1418, 1430, 1435, 1438, 1442, 1475, 1480, 1484, 1491, 1494, 1496, 1502, 1504, 1507, 1511, 1516, 1552, 1666, 2173, 2934, 2974, 2994, 3030, 3034, 3036, 3051, 3055, 3070, 3074, 3076, 3076, 3092, 3099, 3131, 3139, 3144, 3256, 3280, 3460, 3480, 3509, 3549, 3571
Zero-point energy: 245.1 kcal/mol
Entropy at 298.15 K (vibrations below 60 cm^-1 counted as 60): 636.7 J/(mol K)
Rotational constants (GHz): 0.488, 0.177, 0.158

45
C14H24N6O
H 0.54 0.16 1.68
H -0.80 -3.90 -4.23
C -0.08 -4.64 -1.45
H 1.22 3.74 2.35
C -0.11 2.22 3.27
C -1.73 1.47 -0.41
H 3.49 3.58 2.30
C -0.11 0.96 1.33
H -2.18 -0.81 1.04
C -1.83 1.38 -1.93
H -1.84 -1.05 -0.67
C -1.38 -0.81 0.29
H 1.47 -2.80 -0.01
H -0.68 3.06 3.66
H 0.31 1.67 4.12
C 0.79 -2.01 -0.32
H -2.62 2.08 -2.25
C -0.15 -1.83 -3.70
N 0.38 -2.27 -1.69
N 0.33 -1.27 -2.58
H 3.46 2.17 1.22
N -0.97 1.34 2.46
H -0.01 -1.81 1.64
N -0.61 1.69 -2.65
O 2.23 2.05 2.90
C 1.06 2.66 2.37
H -0.29 -1.21 -4.57
H -0.93 -2.87 0.61
N 0.66 2.18 1.08
H -1.39 2.47 -0.14
H 1.43 2.04 0.44
H -1.72 1.90 2.08
H -2.74 1.32 0.03
H -0.11 -6.55 -0.22
H -2.16 0.39 -2.24
H -0.23 2.57 -2.34
H 1.34 -1.07 -0.35
C -0.06 -3.44 -2.21
C 3.41 2.49 2.27
C -0.39 -1.92 0.63
C -0.42 -3.19 -3.52
H 4.25 2.05 2.80
N -0.78 0.51 0.15
H 0.07 0.96 -2.45
C -0.10 -5.65 -0.79